Conformers (calculated, isolated molecules, atoms numbered as in the SMILES, hydrogens last, machine-learned potential, ±0.4 kJ/mol):

**O=C(CCCO)CC1CCC1**

conformer	shape	relative energy (kJ/mol)
1	O1-C2-C3-C4 -12°; C2-C3-C4-C5 -80°; C3-C4-C5-O6 51°; C4-C5-O6-H18 41°; O1-C2-C7-C8 4°; hydrogen bond O6-H···O1 2.18 Å	0.0
2	O1-C2-C3-C4 81°; C2-C3-C4-C5 -51°; C3-C4-C5-O6 -49°; C4-C5-O6-H18 78°; O1-C2-C7-C8 1°; hydrogen bond O6-H···O1 2.12 Å	1.3
3	O1-C2-C3-C4 -10°; C2-C3-C4-C5 -81°; C3-C4-C5-O6 50°; C4-C5-O6-H18 42°; O1-C2-C7-C8 -10°; hydrogen bond O6-H···O1 2.17 Å	3.0
4	O1-C2-C3-C4 -12°; C2-C3-C4-C5 -70°; C3-C4-C5-O6 -61°; C4-C5-O6-H18 177°; O1-C2-C7-C8 -11°	3.3

**C#CC/C=N/OC(=O)CCC#N**

conformer	shape	relative energy (kJ/mol)
1	C2-C3-C4-N5 -126°; C4-N5-O6-C7 -180°; N5-O6-C7-O8 180°; O6-C7-C9-C10 -179°; C7-C9-C10-C11 180°	0.0
2	C2-C3-C4-N5 -123°; C4-N5-O6-C7 -176°; N5-O6-C7-O8 -179°; O6-C7-C9-C10 179°; C7-C9-C10-C11 -180°	0.0
3	C2-C3-C4-N5 -126°; C4-N5-O6-C7 179°; N5-O6-C7-O8 0°; O6-C7-C9-C10 -179°; C7-C9-C10-C11 -179°	0.4
4	C2-C3-C4-N5 -126°; C4-N5-O6-C7 169°; N5-O6-C7-O8 -5°; O6-C7-C9-C10 158°; C7-C9-C10-C11 -71°	3.3